Computed vibrations (isolated molecules, harmonic)

OCOC(F)(F)F, C2H3F3O2

Vibrational wavenumbers, cm⁻¹: 71, 126, 255, 363, 424, 446, 534, 607, 654, 682, 848, 1049, 1072, 1132, 1181, 1235, 1328, 1337, 1421, 1469, 1536, 3075, 3188, 3841
Zero-point energy: 39.8 kcal/mol
Entropy at 298.15 K (vibrations below 60 cm^-1 counted as 60): 340.5 J/(mol K)
Rotational constants (GHz): 4.903, 1.921, 1.855

O=CB(O)O, CH3BO3

Vibrational wavenumbers, cm⁻¹: 140, 205, 382, 476, 555, 622, 676, 800, 952, 1020, 1055, 1344, 1415, 1501, 1711, 2940, 3793, 3854
Zero-point energy: 33.5 kcal/mol
Entropy at 298.15 K (vibrations below 60 cm^-1 counted as 60): 304.5 J/(mol K)
Rotational constants (GHz): 9.969, 3.990, 2.850

NC(=O)[C@@]1(CO)CN[C@@H]2S[C@H]3CNCC[C@@]3(CCc3cncs3)[C@@H]21, C16H24N4O2S2

Vibrational wavenumbers, cm⁻¹: 12, 35, 43, 63, 85, 93, 110, 131, 139, 147, 169, 181, 202, 218, 229, 252, 275, 284, 309, 318, 330, 337, 350, 374, 390, 396, 407, 460, 487, 490, 509, 531, 546, 575, 613, 623, 640, 644, 654, 681, 696, 703, 735, 761, 767, 772, 780, 794, 806, 808, 848, 872, 885, 904, 924, 941, 950, 972, 990, 1004, 1021, 1030, 1037, 1055, 1062, 1084, 1086, 1108, 1118, 1138, 1140, 1142, 1156, 1171, 1186, 1194, 1207, 1216, 1233, 1236, 1248, 1257, 1263, 1274, 1279, 1291, 1301, 1319, 1320, 1327, 1335, 1349, 1362, 1367, 1373, 1379, 1393, 1402, 1417, 1433, 1444, 1453, 1463, 1481, 1489, 1493, 1502, 1503, 1517, 1522, 1529, 1563, 1639, 1737, 2931, 2933, 3003, 3037, 3042, 3053, 3055, 3056, 3059, 3069, 3076, 3079, 3085, 3104, 3108, 3112, 3121, 3214, 3227, 3547, 3548, 3574, 3698, 3870
Zero-point energy: 253.7 kcal/mol
Entropy at 298.15 K (vibrations below 60 cm^-1 counted as 60): 642.7 J/(mol K)
Rotational constants (GHz): 0.296, 0.177, 0.128

NC(=O)[C@@]1(CO)CN[C@@H]2S[C@H]3CNCC[C@@]3(CCc3cncs3)[C@H]21, C16H24N4O2S2

Vibrational wavenumbers, cm⁻¹: 22, 30, 37, 59, 71, 92, 109, 126, 132, 148, 158, 190, 202, 204, 240, 250, 276, 293, 308, 317, 321, 341, 356, 374, 391, 393, 412, 466, 494, 512, 523, 535, 572, 577, 600, 613, 638, 642, 656, 672, 699, 725, 732, 755, 782, 788, 795, 808, 827, 833, 866, 875, 884, 886, 918, 942, 955, 973, 979, 1004, 1024, 1040, 1047, 1058, 1074, 1082, 1088, 1117, 1130, 1136, 1137, 1152, 1159, 1170, 1179, 1199, 1203, 1205, 1236, 1243, 1246, 1252, 1274, 1282, 1287, 1300, 1308, 1320, 1327, 1341, 1346, 1352, 1354, 1368, 1377, 1390, 1400, 1408, 1411, 1431, 1449, 1456, 1463, 1477, 1484, 1490, 1498, 1504, 1508, 1516, 1528, 1562, 1636, 1752, 2991, 3017, 3018, 3020, 3026, 3033, 3034, 3046, 3054, 3061, 3069, 3075, 3083, 3089, 3101, 3105, 3113, 3209, 3230, 3497, 3530, 3533, 3673, 3853
Zero-point energy: 253.9 kcal/mol
Entropy at 298.15 K (vibrations below 60 cm^-1 counted as 60): 644.8 J/(mol K)
Rotational constants (GHz): 0.276, 0.174, 0.128

NC(=O)[C@@]1(CO)CN[C@@H]2S[C@H]3CNCC[C@]3(CCc3cncs3)[C@@H]21, C16H24N4O2S2

Vibrational wavenumbers, cm⁻¹: 34, 39, 57, 59, 72, 91, 95, 112, 148, 174, 188, 199, 214, 242, 254, 269, 278, 301, 317, 325, 332, 348, 351, 367, 386, 417, 436, 448, 497, 510, 524, 527, 560, 580, 594, 612, 624, 632, 638, 667, 674, 712, 747, 756, 760, 786, 800, 805, 805, 832, 853, 876, 889, 897, 899, 928, 945, 972, 975, 996, 1007, 1008, 1026, 1046, 1052, 1080, 1091, 1115, 1119, 1137, 1139, 1145, 1146, 1173, 1176, 1186, 1200, 1206, 1222, 1234, 1245, 1267, 1270, 1280, 1292, 1304, 1318, 1322, 1332, 1339, 1341, 1347, 1358, 1370, 1374, 1380, 1385, 1388, 1406, 1429, 1449, 1454, 1466, 1486, 1487, 1493, 1500, 1510, 1514, 1522, 1526, 1562, 1634, 1743, 3020, 3035, 3041, 3047, 3055, 3059, 3061, 3074, 3076, 3080, 3082, 3090, 3104, 3115, 3117, 3119, 3127, 3209, 3229, 3508, 3536, 3554, 3693, 3836
Zero-point energy: 254.3 kcal/mol
Entropy at 298.15 K (vibrations below 60 cm^-1 counted as 60): 638.5 J/(mol K)
Rotational constants (GHz): 0.290, 0.193, 0.161

NC(=O)[C@@]1(CO)CN[C@@H]2S[C@H]3CNCC[C@]3(CCc3cncs3)[C@H]21, C16H24N4O2S2

Vibrational wavenumbers, cm⁻¹: 18, 31, 41, 63, 84, 96, 105, 127, 131, 135, 171, 187, 216, 226, 255, 263, 281, 298, 311, 316, 321, 349, 363, 375, 376, 387, 420, 444, 452, 454, 490, 528, 546, 563, 591, 601, 613, 641, 659, 670, 688, 743, 748, 759, 764, 806, 807, 808, 821, 844, 859, 875, 879, 887, 912, 942, 966, 976, 985, 998, 1011, 1021, 1036, 1064, 1070, 1083, 1089, 1108, 1122, 1135, 1142, 1143, 1157, 1158, 1177, 1190, 1196, 1220, 1229, 1242, 1245, 1263, 1272, 1281, 1297, 1305, 1320, 1325, 1335, 1343, 1348, 1349, 1358, 1370, 1373, 1382, 1387, 1403, 1413, 1444, 1452, 1453, 1461, 1477, 1485, 1493, 1494, 1500, 1510, 1513, 1517, 1566, 1629, 1738, 2965, 3005, 3008, 3027, 3049, 3053, 3055, 3056, 3070, 3076, 3079, 3092, 3100, 3104, 3124, 3134, 3151, 3214, 3226, 3474, 3514, 3553, 3700, 3846
Zero-point energy: 254.0 kcal/mol
Entropy at 298.15 K (vibrations below 60 cm^-1 counted as 60): 642.6 J/(mol K)
Rotational constants (GHz): 0.267, 0.179, 0.148